# Reaction thermochemistry, computed (gas phase, 298.15 K, ±0.04 eV)

reaction: type | ΔH (eV) | Gibbs energy of reaction (eV)
- CS(=O)(=O)c1ccc([N+](=O)[O-])cn1 + O[N+](=O)[O-] (nitric acid) ⇌ CS(=O)(=O)c1cc([N+](=O)[O-])c([N+](=O)[O-])cn1 + O (water): nitration of the aromatic ring with nitric acid | -0.674 | -0.606
- CS(=O)(=O)c1ccc([N+](=O)[O-])cn1 + ClCl (chlorine) ⇌ O=[N+]([O-])c1ccc(S(=O)(=O)CCl)nc1 + Cl (hydrogen chloride): chlorination of a saturated carbon | -0.990 | -0.954